# Bond dissociation enthalpies of Nc1ccc(C2CCC(c3ccccc3)C2)cc1 (calculated, gas phase, 298.15 K, machine-learned potential, ±3 kJ/mol)

| bond | radicals formed | bond dissociation enthalpy (kJ/mol) |
| --- | --- | --- |
| C-H | Nc1ccc(C2CCC(c3cc[c]cc3)C2)cc1 + [H] | 472.4 |
| C-H | Nc1[c]cc(C2CCC(c3ccccc3)C2)cc1 + [H] | 472.4 |
| C-H | Nc1ccc(C2CCC(c3c[c]ccc3)C2)cc1 + [H] | 470.0 |
| C-H | Nc1ccc(C2CCC(c3[c]cccc3)C2)cc1 + [H] | 468.5 |
| C-H | Nc1c[c]c(C2CCC(c3ccccc3)C2)cc1 + [H] | 467.3 |
| C-N | [NH2] + [c]1ccc(C2CCC(c3ccccc3)C2)cc1 | 434.7 |
| C-C | Nc1cc[c]cc1 + [CH]1CCC(c2ccccc2)C1 | 417.7 |
| C-C | Nc1ccc(C2C[CH]CC2)cc1 + [c]1ccccc1 | 414.9 |
| C-H | Nc1ccc(C2[CH]CC(c3ccccc3)C2)cc1 + [H] | 401.8 |
| C-H | Nc1ccc(C2C[CH]C(c3ccccc3)C2)cc1 + [H] | 401.7 |
| C-H | Nc1ccc(C2[CH]C(c3ccccc3)CC2)cc1 + [H] | 401.6 |
| N-H | [NH]c1ccc(C2CCC(c3ccccc3)C2)cc1 + [H] | 375.7 |
| C-H | Nc1ccc(C2CC[C](c3ccccc3)C2)cc1 + [H] | 347.1 |
| C-H | Nc1ccc([C]2CCC(c3ccccc3)C2)cc1 + [H] | 345.0 |